Reaction thermochemistry (computed, isolated molecules, 298.15 K, ±0.02 eV)

reaction,heat of reaction (eV)
N#CC(CN)CCl + ClCl → N#CC(CCl)C(N)Cl + Cl,-1.436
N#CC(CN)CCl + O → NCC(CCl)C(N)=O,-0.870
N#CC(CN)CCl + C → CC#N + NCCCCl,0.076
N#CC(CN)CCl → C=C(C#N)CN + Cl,0.571